Distorted molecules, calculated positions (Å), relaxed positions (Å), forces (eV/Å, ±0.009) and work on the way back, half of force times distance (eV). Atoms in the order of the SMILES, hydrogens last

**CC(C)/C(=C\CN)C1CC1**

atom,x (Å),y (Å),z (Å),x0 (Å),y0 (Å),z0 (Å),Fx (eV/Å),Fy (eV/Å),Fz (eV/Å),work (eV)
C1,-1.979,0.730,-1.039,-1.993,0.695,-0.901,2.597,-0.102,9.638,0.649
C2,-0.893,-0.362,-0.942,-0.932,-0.403,-0.929,-4.379,-0.595,0.906,0.103
C3,-1.702,-1.733,-0.888,-1.590,-1.782,-0.847,4.525,-1.370,3.379,0.356
C4,0.087,-0.202,0.131,0.100,-0.236,0.167,0.584,0.308,1.495,0.025
C5,1.423,-0.259,-0.136,1.421,-0.340,-0.041,-3.678,0.973,8.869,0.386
C6,2.005,-0.504,-1.288,2.138,-0.550,-1.343,7.621,-2.188,-7.277,0.757
N7,3.086,0.534,-1.719,3.000,0.569,-1.743,-11.110,-1.149,-8.366,0.558
C8,-0.520,0.006,1.559,-0.455,0.026,1.525,0.815,-1.512,-9.015,0.165
C9,0.237,0.496,2.501,0.376,0.525,2.670,16.919,-4.457,10.952,2.037
C10,-0.585,1.330,2.089,-0.615,1.445,2.016,-9.505,14.448,-6.308,1.204
H11,-2.628,0.617,-1.726,-2.671,0.580,-1.747,-4.207,-0.719,-5.202,0.158
H12,-1.627,1.723,-0.858,-1.542,1.685,-0.958,0.439,0.713,-0.646,0.037
H13,-2.629,0.603,0.034,-2.586,0.650,0.012,1.304,0.251,-2.733,0.064
H14,-0.464,-0.299,-1.851,-0.424,-0.341,-1.891,1.923,-0.313,-3.021,0.105
H15,-0.881,-2.571,-1.008,-0.847,-2.576,-0.915,-1.174,1.316,0.721,0.010
H16,-2.188,-1.941,0.142,-2.130,-1.904,0.093,0.485,0.533,-1.903,0.071
H17,-2.250,-2.006,-1.705,-2.308,-1.911,-1.657,-2.231,0.259,-1.994,0.029
H18,2.155,-0.257,0.777,2.080,-0.245,0.817,-1.487,0.277,-1.599,0.025
H19,2.715,-1.405,-1.219,2.773,-1.434,-1.266,-1.241,0.633,0.087,-0.047
H20,1.504,-0.668,-2.237,1.444,-0.743,-2.157,-0.717,0.098,0.438,0.035
H21,3.666,0.761,-1.142,3.731,0.700,-1.056,8.469,2.259,8.900,0.589
H22,2.479,1.405,-1.732,2.459,1.424,-1.740,1.101,-1.019,-0.542,-0.019
H23,-1.221,-0.624,1.762,-1.267,-0.632,1.809,-4.165,-3.703,1.237,0.140
H24,0.233,0.239,3.516,0.143,0.146,3.653,-0.697,-1.159,1.362,0.179
H25,1.505,0.652,2.462,1.423,0.723,2.499,-3.357,-0.267,-0.681,0.116
H26,-0.233,2.168,1.324,-0.216,2.221,1.379,-0.512,-1.798,1.400,-0.013
H27,-1.521,1.854,2.541,-1.514,1.706,2.553,1.681,-1.715,-0.096,0.132

Sum of the work: 7.851 eV. Energy above the relaxed shape: 7.325 eV

**CCCNC(=O)[C@H](N)N(C)C**

atom,x (Å),y (Å),z (Å),x0 (Å),y0 (Å),z0 (Å),Fx (eV/Å),Fy (eV/Å),Fz (eV/Å),work (eV)
C1,-3.018,-0.118,0.460,-3.127,-0.111,0.403,-2.225,2.184,4.671,-0.004
C2,-2.662,0.445,-0.794,-2.749,0.564,-0.907,-3.192,4.930,-4.359,0.678
C3,-1.896,1.736,-0.542,-1.747,1.696,-0.721,7.334,-5.760,-9.632,1.524
N4,-0.505,1.293,-0.185,-0.467,1.241,-0.215,2.383,-0.835,-1.405,0.088
C5,0.533,0.735,-1.016,0.479,0.746,-1.033,-5.983,1.443,-3.261,0.197
O6,0.241,0.727,-2.348,0.384,0.711,-2.251,2.526,-0.336,6.171,0.483
C7,1.804,0.130,-0.255,1.745,0.266,-0.305,-1.013,10.239,-1.219,0.757
N8,2.496,-0.369,-1.256,2.543,-0.536,-1.209,7.894,-3.227,-0.544,0.442
N9,1.494,-0.329,0.970,1.363,-0.406,0.935,-9.469,-3.872,-5.164,0.860
C10,0.774,-1.631,0.555,0.712,-1.687,0.675,1.962,-1.075,9.227,0.523
C11,2.362,-0.625,1.825,2.523,-0.608,1.790,13.994,2.108,0.106,1.143
H12,-3.742,-0.790,0.254,-3.834,-0.923,0.240,-1.839,-3.268,0.124,0.301
H13,-3.805,0.645,1.244,-3.587,0.600,1.090,2.591,-1.556,-2.369,0.500
H14,-2.210,-0.415,1.145,-2.251,-0.535,0.897,-0.311,-0.250,-0.592,0.095
H15,-3.650,0.940,-1.502,-3.642,0.972,-1.384,1.486,-1.090,2.624,0.143
H16,-2.514,-0.154,-1.720,-2.322,-0.161,-1.602,1.651,-0.112,1.338,0.238
H17,-1.428,2.073,-1.651,-1.559,2.186,-1.675,-2.447,0.186,2.348,0.143
H18,-2.221,2.423,0.046,-2.139,2.438,-0.024,-2.258,4.131,3.683,-0.191
H19,-0.304,1.160,0.748,-0.326,1.058,0.765,0.567,-0.312,2.398,0.030
H20,2.301,1.169,0.049,2.278,1.171,0.004,-0.509,-1.079,-0.455,0.015
H21,3.586,-0.153,-1.253,3.502,-0.225,-1.232,-3.486,-0.809,-0.123,0.174
H22,2.117,-0.348,-2.140,2.160,-0.443,-2.143,-1.090,0.149,-2.062,-0.027
H23,1.382,-2.395,0.245,1.390,-2.403,0.202,2.176,-1.272,-1.355,0.043
H24,0.417,-2.195,1.637,0.354,-2.097,1.617,0.482,1.778,-2.689,0.099
H25,-0.013,-1.556,0.005,-0.144,-1.541,0.016,-4.726,1.157,-3.439,0.299
H26,2.117,-1.023,2.652,2.202,-1.053,2.730,-2.351,-2.961,5.706,0.167
H27,3.355,-1.304,1.401,3.268,-1.270,1.330,-2.392,0.892,0.825,0.090
H28,3.064,0.308,2.131,2.990,0.352,2.007,-1.752,-1.381,-0.553,0.069

Sum of the work: 8.877 eV. Energy above the relaxed shape: 9.213 eV

**O=C(O)C[C@H](Cl)CO**

atom,x (Å),y (Å),z (Å),x0 (Å),y0 (Å),z0 (Å),Fx (eV/Å),Fy (eV/Å),Fz (eV/Å),work (eV)
O1,1.148,-0.129,-1.623,1.128,-0.221,-1.543,3.691,-0.070,-0.298,-0.046
C2,-0.002,-0.232,-1.483,-0.078,-0.227,-1.457,-4.588,0.153,2.212,0.203
O3,-0.904,0.106,-2.395,-0.874,0.173,-2.456,1.539,0.901,-3.221,0.152
C4,-0.788,-0.639,-0.197,-0.837,-0.685,-0.243,-2.307,-0.586,-3.178,0.143
C5,-0.603,0.185,0.970,-0.615,0.213,0.970,-0.017,0.975,2.703,0.014
Cl6,-1.356,1.805,0.804,-1.450,1.783,0.744,-0.438,0.079,-0.105,0.023
C7,0.857,0.527,1.255,0.849,0.510,1.284,0.315,-1.905,2.358,0.049
O8,1.640,-0.716,1.216,1.620,-0.670,1.288,-2.166,2.069,6.473,0.302
H9,-0.319,0.405,-3.200,-0.295,0.451,-3.178,-1.738,-0.698,1.860,-0.016
H10,-1.916,-0.739,-0.439,-1.898,-0.751,-0.462,1.848,0.433,0.155,0.012
H11,-0.510,-1.624,0.018,-0.459,-1.674,0.015,0.743,-1.523,0.541,0.056
H12,-1.138,-0.328,1.866,-1.094,-0.257,1.826,1.169,0.983,-1.407,0.089
H13,0.880,0.957,2.305,0.910,0.953,2.277,0.361,-0.580,-1.307,0.025
H14,1.291,1.215,0.568,1.233,1.234,0.565,-0.059,0.598,-0.551,0.008
H15,1.838,-0.815,0.374,1.856,-0.833,0.369,1.648,-0.830,-6.233,0.038

Sum of the work: 1.052 eV. Energy above the relaxed shape: 1.057 eV